## Computed heats of reaction (isolated molecules, 298.15 K, machine-learned potential, ±4 kJ/mol)

{"reaction": "Cc1ccc(C(C)CN)cc1 + O[N+](=O)[O-] (nitric acid) ⇌ Cc1ccc(C(C)CN)c([N+](=O)[O-])c1 + O (water)", "type": "nitration of the aromatic ring with nitric acid", "reaction_enthalpy_kj_per_mol": -115.3, "delta_g_kj_per_mol": -107.8, "log10_k": 18.9}
{"reaction": "Cc1ccc(C(C)CN)cc1 + ClCl (chlorine) ⇌ Cc1ccc(C(C)(Cl)CN)cc1 + Cl (hydrogen chloride)", "type": "chlorination of a saturated carbon", "reaction_enthalpy_kj_per_mol": -133.5, "delta_g_kj_per_mol": -128.6, "log10_k": 22.5}
{"reaction": "Cc1ccc(C(CN)CC2CCC2)cc1 + ClCl (chlorine) ⇌ Cc1ccc(C(CN)CC2CCC2)c(Cl)c1 + Cl (hydrogen chloride)", "type": "chlorination of the aromatic ring", "reaction_enthalpy_kj_per_mol": -125.2, "delta_g_kj_per_mol": -122.0, "log10_k": 21.4}
{"reaction": "Cc1ccc(C(CN)CC2CCC2)cc1 + O[N+](=O)[O-] (nitric acid) ⇌ Cc1ccc(C(CN)CC2CCC2)cc1[N+](=O)[O-] + O (water)", "type": "nitration of the aromatic ring with nitric acid", "reaction_enthalpy_kj_per_mol": -120.0, "delta_g_kj_per_mol": -109.2, "log10_k": 19.1}